Calculated positions (Å) and forces (eV/Å, ±0.009), distorted molecules. Atoms in the order of the SMILES, hydrogens last

# CN(C)[C@@H]1C[C@H]1[N+](=O)[O-]

Energy above the relaxed shape: 0.461 eV

atom  x (Å)   y (Å)   z (Å)   Fx (eV/Å)  Fy (eV/Å)  Fz (eV/Å)
C1    -1.329  -1.796  -0.003  0.684      0.429      -1.784
N2    -0.421  -0.767  -0.594  -2.386     0.237      1.501
C3    0.656   -1.341  -1.276  2.002      -0.441     -0.639
C4    -0.003  0.128   0.436   0.837      -0.210     -0.416
C5    -0.866  1.239   0.846   -1.946     0.509      1.130
C6    0.247   1.561   -0.045  2.399      -1.003     4.755
N7    1.454   2.229   0.625   -1.942     -1.709     0.563
O8    2.097   2.918   -0.108  1.231      1.141      -0.704
O9    1.687   1.986   1.814   -0.184     0.286      -0.875
H10   -0.786  -2.418  0.705   -0.030     -0.319     0.103
H11   -2.165  -1.320  0.467   -0.318     0.322      0.367
H12   -1.717  -2.365  -0.867  0.229      -0.114     0.661
H13   0.332   -1.934  -2.117  -0.334     -0.294     -0.137
H14   1.302   -1.997  -0.634  -0.246     0.437      -0.319
H15   1.270   -0.539  -1.719  -0.007     -0.316     0.347
H16   0.660   -0.288  1.216   -0.080     0.424      -0.412
H17   -1.865  1.319   0.404   0.404      -0.093     0.181
H18   -0.795  1.562   1.902   0.045      -0.179     -0.904
H19   0.189   1.820   -1.006  -0.356     0.892      -3.420

# C#C[C@@H](/C=C/[C@@H]1CO1)OC=C

Energy above the relaxed shape: 0.298 eV

atom  x (Å)   y (Å)   z (Å)   Fx (eV/Å)  Fy (eV/Å)  Fz (eV/Å)
C1    -0.475  2.153   -1.805  0.162      1.079      -0.795
C2    -0.658  1.268   -1.026  -0.090     -0.804     0.271
C3    -0.874  0.140   -0.130  0.227      -0.040     -0.037
C4    0.381   -0.405  0.458   1.950      -0.027     0.070
C5    1.649   -0.010  0.175   -3.467     1.027      -1.775
C6    2.822   -0.600  0.675   2.982      0.123      2.177
C7    3.272   -1.956  0.376   0.634      -0.575     -0.605
O8    2.666   -1.673  1.633   -0.038     -0.013     -0.447
O9    -1.675  0.509   0.956   -0.643     0.342      1.052
C10   -3.007  0.672   0.745   0.133      -0.065     -1.440
C11   -3.669  0.599   -0.422  1.966      -0.295     -0.055
H12   -0.340  2.974   -2.470  0.005      -0.128     0.082
H13   -1.400  -0.658  -0.645  -0.016     -0.236     -0.409
H14   0.285   -1.197  1.185   -0.325     -0.091     0.088
H15   1.764   0.775   -0.585  0.108      -0.198     0.409
H16   3.631   0.122   1.000   -0.923     -0.795     -0.480
H17   4.356   -2.205  0.416   -0.913     0.242      -0.030
H18   2.679   -2.524  -0.359  0.205      0.124      0.588
H19   -3.506  0.919   1.642   -0.321     0.082      0.853
H20   -3.158  0.428   -1.378  -0.394     0.066      0.525
H21   -4.707  0.726   -0.410  -1.243     0.186      -0.041

# C=CO[C@@H](/C=C/[S@](C)=O)[C@@H]1CO1

Energy above the relaxed shape: 1.046 eV

atom  x (Å)   y (Å)   z (Å)   Fx (eV/Å)  Fy (eV/Å)  Fz (eV/Å)
C1    -2.556  -0.028  2.366   0.574      -2.795     3.373
C2    -2.359  0.685   1.300   -0.347     0.722      -1.856
O3    -1.253  0.740   0.493   -2.143     1.299      -0.543
C4    -0.172  -0.059  0.745   -0.901     -1.531     1.021
C5    0.654   -0.076  -0.442  2.907      -1.304     -4.174
C6    0.467   0.561   -1.665  -1.866     -0.838     5.031
S7    1.591   0.474   -2.905  1.283      -1.176     -1.846
C8    0.431   -0.327  -4.105  1.071      1.362      -0.084
O9    2.616   -0.572  -2.569  -0.721     0.711      -0.096
C10   0.599   0.520   1.852   2.215      -2.506     2.543
C11   1.648   -0.335  2.555   0.339      -0.871     -2.076
O12   0.434   -0.087  3.183   -0.452     0.745      -0.081
H13   -3.532  -0.077  2.875   0.513      0.427      -0.617
H14   -1.788  -0.701  2.893   -1.037     1.330      -1.155
H15   -3.197  1.243   0.873   0.610      0.051      0.012
H16   -0.524  -1.116  1.022   0.625      1.156      -0.294
H17   1.553   -0.816  -0.447  -1.457     1.515      0.271
H18   -0.436  1.167   -1.712  0.328      0.201      -0.568
H19   0.143   -1.251  -3.694  -0.466     -1.065     0.635
H20   -0.401  0.337   -4.314  -0.054     0.001      0.008
H21   1.036   -0.495  -4.985  0.030      0.044      -0.301
H22   0.771   1.558   1.854   -0.093     1.148      0.026
H23   2.588   0.122   2.929   -0.917     -0.274     -0.037
H24   1.760   -1.401  2.134   -0.041     1.645      0.804